**Bonds broken and formed, calculated (isolated molecules, 298.15 K, bond dissociation enthalpies in kJ/mol, from a machine-learned potential, ±2 kJ/mol)**

C#CCC1=CCCC1CCO + ClCl -> C#CCC1=CCCC1CCl + OCCl; broken C-C in C#CCC1=CCCC1CCO 363, Cl-Cl in ClCl 242; formed C-Cl in C#CCC1=CCCC1CCl 358, C-Cl in OCCl 348; ΔH 605 - 706 = -101 kJ/mol

C#CCC1C=CCC1 + S -> C#CCS + C1=CCCC1; broken C-C in C#CCC1C=CCC1 265, S-H in S 380; formed C-S in C#CCS 257, C-H in C1=CCCC1 352; ΔH 645 - 609 = 36 kJ/mol

C1=C(c2ccccc2)C(c2ccco2)CC1 + F -> Fc1ccco1 + C1=C(c2ccccc2)CCC1; broken C-C in C1=C(c2ccccc2)C(c2ccco2)CC1 411, F-H in F 570; formed C-F in Fc1ccco1 547, C-H in C1=C(c2ccccc2)CCC1 358; ΔH 981 - 905 = 76 kJ/mol